# Proton affinities (calculated, isolated molecules, 298.15 K, ±0.5 kcal/mol)

## Sc1cnccc1Cl

| ion formed | atom | proton affinity (kcal/mol) |
| --- | --- | --- |
| Sc1c[nH+]ccc1Cl | N | 218.8 |
| [SH2+]c1cnccc1Cl | S | 181.4 |

## Brc1c[nH]cn1

| ion formed | atom | proton affinity (kcal/mol) |
| --- | --- | --- |
| Brc1c[nH]c[nH+]1 | N | 220.0 |

## Brc1ncc[nH]1

| ion formed | atom | proton affinity (kcal/mol) |
| --- | --- | --- |
| Brc1[nH]cc[nH+]1 | N | 221.3 |

## C#Cc1c[nH]c(C)n1

| ion formed | atom | proton affinity (kcal/mol) |
| --- | --- | --- |
| C#Cc1c[nH]c(C)[nH+]1 | N | 229.0 |

## C#Cc1c[nH]c(F)n1

| ion formed | atom | proton affinity (kcal/mol) |
| --- | --- | --- |
| C#Cc1c[nH]c(F)[nH+]1 | N | 214.4 |

## C#Cc1c[nH]c(O)n1

| ion formed | atom | proton affinity (kcal/mol) |
| --- | --- | --- |
| C#Cc1c[nH]c(O)[nH+]1 | N | 219.8 |
| C#Cc1c[nH]c([OH2+])n1 | O | 161.9 |